Conformers, calculated (gas phase, atoms numbered as in the SMILES, hydrogens last, from a machine-learned potential, ±0.4 kJ/mol)

CO/C(CC(C)(C)C)=N/COC(F)(F)F:

conformer: shape | ΔE (kJ/mol)
1: C1-O2-C3-C4 180°; O2-C3-C4-C5 89°; C3-C4-C5-C6 -58°; C3-N9-C10-O11 -131°; N9-C10-O11-C12 66° | 0.00
2: C1-O2-C3-C4 -178°; O2-C3-C4-C5 81°; C3-C4-C5-C6 -178°; C3-N9-C10-O11 168°; N9-C10-O11-C12 -91° | 1.64
3: C1-O2-C3-C4 180°; O2-C3-C4-C5 62°; C3-C4-C5-C6 47°; C3-N9-C10-O11 65°; N9-C10-O11-C12 85° | 3.00
4: C1-O2-C3-C4 -179°; O2-C3-C4-C5 80°; C3-C4-C5-C6 -180°; C3-N9-C10-O11 -178°; N9-C10-O11-C12 -67° | 3.08
5: C1-O2-C3-C4 179°; O2-C3-C4-C5 78°; C3-C4-C5-C6 -62°; C3-N9-C10-O11 -73°; N9-C10-O11-C12 -75° | 3.31

CO/C(CC(C)(C)C)=N\COC(F)(F)F:

1: C1-O2-C3-C4 2°; O2-C3-C4-C5 -178°; C3-C4-C5-C6 -63°; C3-N9-C10-O11 -178°; N9-C10-O11-C12 -89° | 0.00
2: C1-O2-C3-C4 2°; O2-C3-C4-C5 178°; C3-C4-C5-C6 62°; C3-N9-C10-O11 174°; N9-C10-O11-C12 63° | 1.02
3: C1-O2-C3-C4 -1°; O2-C3-C4-C5 177°; C3-C4-C5-C6 63°; C3-N9-C10-O11 178°; N9-C10-O11-C12 177° | 1.69
4: C1-O2-C3-C4 16°; O2-C3-C4-C5 96°; C3-C4-C5-C6 -176°; C3-N9-C10-O11 177°; N9-C10-O11-C12 -178° | 2.42
5: C1-O2-C3-C4 15°; O2-C3-C4-C5 97°; C3-C4-C5-C6 66°; C3-N9-C10-O11 -179°; N9-C10-O11-C12 176° | 2.48

CO/C(CC(C)(C)C)=N\CP(C)C:

1: C1-O2-C3-C4 30°; O2-C3-C4-C5 88°; C3-C4-C5-C6 60°; C3-N9-C10-P11 99°; N9-C10-P11-C12 -52° | 0.00
2: C1-O2-C3-C4 28°; O2-C3-C4-C5 91°; C3-C4-C5-C6 68°; C3-N9-C10-P11 100°; N9-C10-P11-C12 -51° | 0.37
3: C1-O2-C3-C4 38°; O2-C3-C4-C5 82°; C3-C4-C5-C6 174°; C3-N9-C10-P11 83°; N9-C10-P11-C12 70° | 3.63
4: C1-O2-C3-C4 22°; O2-C3-C4-C5 92°; C3-C4-C5-C6 -60°; C3-N9-C10-P11 176°; N9-C10-P11-C12 -50° | 4.69
5: C1-O2-C3-C4 1°; O2-C3-C4-C5 -174°; C3-C4-C5-C6 -63°; C3-N9-C10-P11 -165°; N9-C10-P11-C12 -47° | 5.41